Conformers (computed, gas phase, atoms numbered as in the SMILES, hydrogens last, machine-learned potential, ±0.1 kcal/mol)

FC(F)[C@H]1CC[C@H]([C@H]2CO2)C1

conformer	shape	ΔE (kcal/mol)
1	F1-C2-C4-C5 -176°; C6-C7-C8-C9 -156°	0.00
2	F1-C2-C4-C5 -54°; C6-C7-C8-C9 104°	0.70
3	F1-C2-C4-C5 62°; C6-C7-C8-C9 -21°	0.72
4	F1-C2-C4-C5 66°; C6-C7-C8-C9 -142°	1.01
5	F1-C2-C4-C5 -180°; C6-C7-C8-C9 98°	1.45

FC(F)[C@H]1CC[C@H]([C@@H]2CO2)C1

conformer	shape	ΔE (kcal/mol)
1	F1-C2-C4-C5 63°; C6-C7-C8-C9 22°	0.00
2	F1-C2-C4-C5 -178°; C6-C7-C8-C9 43°	0.31
3	F1-C2-C4-C5 -180°; C6-C7-C8-C9 -92°	0.37
4	F1-C2-C4-C5 -179°; C6-C7-C8-C9 142°	0.48

FC(F)[C@H]1CC[C@@H]([C@H]2CO2)C1

conformer	shape	ΔE (kcal/mol)
1	F1-C2-C4-C5 62°; C6-C7-C8-C9 -30°	0.00
2	F1-C2-C4-C5 -179°; C6-C7-C8-C9 -148°	0.15
3	F1-C2-C4-C5 -179°; C6-C7-C8-C9 -34°	0.17
4	F1-C2-C4-C5 61°; C6-C7-C8-C9 88°	0.29
5	F1-C2-C4-C5 -178°; C6-C7-C8-C9 -146°	0.33

FC(F)[C@H]1CC[C@@H]([C@@H]2CO2)C1

conformer	shape	ΔE (kcal/mol)
1	F1-C2-C4-C5 -179°; C6-C7-C8-C9 141°	0.00
2	F1-C2-C4-C5 63°; C6-C7-C8-C9 25°	0.51
3	F1-C2-C4-C5 -179°; C6-C7-C8-C9 26°	0.78
4	F1-C2-C4-C5 62°; C6-C7-C8-C9 -100°	0.91
5	F1-C2-C4-C5 -58°; C6-C7-C8-C9 140°	0.92

Nc1ccc(CC#Cc2ccccc2)cc1

conformer	shape	ΔE (kcal/mol)
1	H17-N1-C2-C3 -27°; C4-C5-C6-C7 47°	0.00
2	H17-N1-C2-C3 26°; C4-C5-C6-C7 115°	0.06
3	H17-N1-C2-C3 157°; C4-C5-C6-C7 -89°	0.11
4	H17-N1-C2-C3 28°; C4-C5-C6-C7 -89°	0.15
5	H17-N1-C2-C3 -27°; C4-C5-C6-C7 70°	0.17

CC(=O)c1ccc2cccc(C=O)c2c1

conformer	shape	ΔE (kcal/mol)
1	C1-C2-C4-C5 180°; C10-C11-C12-O13 180°	0.00
2	C1-C2-C4-C5 7°; C10-C11-C12-O13 -180°	2.48
3	C1-C2-C4-C5 180°; C10-C11-C12-O13 0°	2.62
4	C1-C2-C4-C5 0°; C10-C11-C12-O13 0°	2.97